Proton affinities (calculated, isolated molecules, 298.15 K, from a machine-learned potential, ±2 kJ/mol):

**ON=Cc1nnsc1O**

| ion formed | atom | proton affinity (kJ/mol) |
| --- | --- | --- |
| ON=Cc1n[nH+]sc1O | N | 866 |
| ON=Cc1[nH+]nsc1O | N | 866 |
| O[NH+]=Cc1nnsc1O | N | 837 |

**ON=Cc1nnsn1**

| ion formed | atom | proton affinity (kJ/mol) |
| --- | --- | --- |
| ON=Cc1nsn[nH+]1 | N | 845 |
| O[NH+]=Cc1nnsn1 | N | 842 |
| ON=Cc1nns[nH+]1 | N | 802 |
| ON=Cc1n[nH+]sn1 | N | 793 |

**ON=Cc1nsnc1O**

| ion formed | atom | proton affinity (kJ/mol) |
| --- | --- | --- |
| O[NH+]=Cc1nsnc1O | N | 858 |
| ON=Cc1ns[nH+]c1O | N | 855 |
| ON=Cc1[nH+]snc1O | N | 839 |
| Oc1nsnc1C=N[OH2+] | O | 749 |

**ON=Cn1cc(S)nn1**

| ion formed | atom | proton affinity (kJ/mol) |
| --- | --- | --- |
| ON=Cn1cc(S)[nH+]n1 | N | 891 |
| ON=Cn1cc(S)n[nH+]1 | N | 850 |
| O[NH+]=Cn1cc(S)nn1 | N | 836 |
| ON=Cn1cc([SH2+])nn1 | S | 761 |

**ON=Cn1cccc1**

| ion formed | atom | proton affinity (kJ/mol) |
| --- | --- | --- |
| O[NH+]=Cn1cccc1 | N | 869 |
| [OH2+]N=Cn1cccc1 | O | 749 |

**ON=Cn1ccnn1**

| ion formed | atom | proton affinity (kJ/mol) |
| --- | --- | --- |
| ON=Cn1cc[nH+]n1 | N | 895 |
| ON=Cn1ccn[nH+]1 | N | 851 |
| O[NH+]=Cn1ccnn1 | N | 835 |

**ON=Cn1cncn1**

| ion formed | atom | proton affinity (kJ/mol) |
| --- | --- | --- |
| ON=Cn1c[nH+]cn1 | N | 890 |
| ON=Cn1cnc[nH+]1 | N | 850 |
| O[NH+]=Cn1cncn1 | N | 839 |

**ON=Cn1cnnc1O**

| ion formed | atom | proton affinity (kJ/mol) |
| --- | --- | --- |
| ON=Cn1cn[nH+]c1O | N | 925 |
| ON=Cn1c[nH+]nc1O | N | 917 |
| O[NH+]=Cn1cnnc1O | N | 811 |
| Oc1nncn1C=N[OH2+] | O | 719 |